Computed bonds broken and formed (gas phase, 298.15 K, bond dissociation enthalpies in kJ/mol, from a machine-learned potential, ±2 kJ/mol)

NC1CC1C=CCF + BrBr -> FCC=CBr + NC1CC1Br: ΔH -1 kJ/mol
  broken: C-C in NC1CC1C=CCF 470, Br-Br in BrBr 192
  formed: C-Br in FCC=CBr 335, C-Br in NC1CC1Br 328

NCC1CN(O)CCO1 + N -> NO + NCC1CNCCO1: ΔH 53 kJ/mol
  broken: O-N in NCC1CN(O)CCO1 263, N-H in N 449
  formed: O-N in NO 266, N-H in NCC1CNCCO1 393